Bond dissociation enthalpy by substituent, calculated (gas phase, 298.15 K, ±2 kJ/mol)

substituent: molecule; product; bond dissociation enthalpy (kJ/mol)
carboxy: O=C(O)c1ccc(S)o1; O=C(O)c1c[c]c(S)o1 + [H]; 506
4-cyanophenyl: N#Cc1ccc(-c2ccc(S)o2)cc1; N#Cc1ccc(-c2c[c]c(S)o2)cc1 + [H]; 505
2-hydroxyethyl: OCCc1ccc(S)o1; OCCc1c[c]c(S)o1 + [H]; 503
phenyl: Sc1ccc(-c2ccccc2)o1; Sc1[c]cc(-c2ccccc2)o1 + [H]; 503
trifluoromethyl: FC(F)(F)c1ccc(S)o1; FC(F)(F)c1c[c]c(S)o1 + [H]; 506

nitro: CN(C)c1cccc(C(=O)NC[N+](=O)[O-])c1; CN(C)c1[c]c(C(=O)NC[N+](=O)[O-])ccc1 + [H]; 463
methylsulfonyl: CN(C)c1cccc(C(=O)NCS(C)(=O)=O)c1; CN(C)c1[c]c(C(=O)NCS(C)(=O)=O)ccc1 + [H]; 461
ethyl: CCCNC(=O)c1cccc(N(C)C)c1; CCCNC(=O)c1[c]c(N(C)C)ccc1 + [H]; 461
acetyl: CC(=O)CNC(=O)c1cccc(N(C)C)c1; CC(=O)CNC(=O)c1[c]c(N(C)C)ccc1 + [H]; 461
acetamido: CC(=O)NCNC(=O)c1cccc(N(C)C)c1; CC(=O)NCNC(=O)c1[c]c(N(C)C)ccc1 + [H]; 461

methyl: Cc1ccc2nc(C)[nH]c2c1; Cc1c[c]c2nc(C)[nH]c2c1 + [H]; 478
hydroxy: Cc1nc2ccc(O)cc2[nH]1; Cc1nc2[c]cc(O)cc2[nH]1 + [H]; 479
amino: Cc1nc2ccc(N)cc2[nH]1; Cc1nc2[c]cc(N)cc2[nH]1 + [H]; 478
H: Cc1nc2ccccc2[nH]1; Cc1nc2[c]cccc2[nH]1 + [H]; 479
methylsulfonyl: Cc1nc2ccc(S(C)(=O)=O)cc2[nH]1; Cc1nc2[c]cc(S(C)(=O)=O)cc2[nH]1 + [H]; 481